**Bond strengths, calculated (isolated molecules, 298.15 K, ±0.6 kcal/mol)**

**CS(=O)(=O)c1cccc(NC(=O)C[N+](=O)[O-])c1**

{"bond": "C-S", "radicals_formed": "methyl radical, [CH3] + O=C(C[N+](=O)[O-])Nc1cccc([S](=O)=O)c1", "bond_dissociation_enthalpy_kcal_per_mol": 72.1}
{"bond": "C-S", "radicals_formed": "C[S](=O)=O + O=C(C[N+](=O)[O-])Nc1c[c]ccc1", "bond_dissociation_enthalpy_kcal_per_mol": 82.6}
{"bond": "C-N", "radicals_formed": "CS(=O)(=O)c1c[c]ccc1 + [NH]C(=O)C[N+](=O)[O-]", "bond_dissociation_enthalpy_kcal_per_mol": 113.0}
{"bond": "C-N", "radicals_formed": "CS(=O)(=O)c1cccc([NH])c1 + O=[C]C[N+](=O)[O-]", "bond_dissociation_enthalpy_kcal_per_mol": 87.3}
{"bond": "C-C", "radicals_formed": "CS(=O)(=O)c1cccc(N[C]=O)c1 + [CH2][N+](=O)[O-]", "bond_dissociation_enthalpy_kcal_per_mol": 85.0}
{"bond": "C-H", "radicals_formed": "[CH2]S(=O)(=O)c1cccc(NC(=O)C[N+](=O)[O-])c1 + hydrogen atom, [H]", "bond_dissociation_enthalpy_kcal_per_mol": 104.4}
{"bond": "C-H", "radicals_formed": "CS(=O)(=O)c1[c]ccc(NC(=O)C[N+](=O)[O-])c1 + hydrogen atom, [H]", "bond_dissociation_enthalpy_kcal_per_mol": 115.2}
{"bond": "C-H", "radicals_formed": "CS(=O)(=O)c1c[c]cc(NC(=O)C[N+](=O)[O-])c1 + hydrogen atom, [H]", "bond_dissociation_enthalpy_kcal_per_mol": 113.3}
{"bond": "C-H", "radicals_formed": "CS(=O)(=O)c1cc[c]c(NC(=O)C[N+](=O)[O-])c1 + hydrogen atom, [H]", "bond_dissociation_enthalpy_kcal_per_mol": 113.7}
{"bond": "N-H", "radicals_formed": "CS(=O)(=O)c1cccc([N]C(=O)C[N+](=O)[O-])c1 + hydrogen atom, [H]", "bond_dissociation_enthalpy_kcal_per_mol": 99.9}
{"bond": "C-H", "radicals_formed": "CS(=O)(=O)c1cccc(NC(=O)[CH][N+](=O)[O-])c1 + hydrogen atom, [H]", "bond_dissociation_enthalpy_kcal_per_mol": 95.6}
{"bond": "C-H", "radicals_formed": "CS(=O)(=O)c1[c]c(NC(=O)C[N+](=O)[O-])ccc1 + hydrogen atom, [H]", "bond_dissociation_enthalpy_kcal_per_mol": 115.4}
{"bond": "C-N", "radicals_formed": "[CH2]C(=O)Nc1cccc(S(C)(=O)=O)c1 + O=[N+][O-]", "bond_dissociation_enthalpy_kcal_per_mol": 54.5}

**CSCC(=O)Nc1cccc(-c2ccccc2)c1**

{"bond": "C-S", "radicals_formed": "methyl radical, [CH3] + O=C(C[S])Nc1cccc(-c2ccccc2)c1", "bond_dissociation_enthalpy_kcal_per_mol": 74.8}
{"bond": "C-S", "radicals_formed": "C[S] + [CH2]C(=O)Nc1cccc(-c2ccccc2)c1", "bond_dissociation_enthalpy_kcal_per_mol": 71.0}
{"bond": "C-C", "radicals_formed": "[CH2]SC + O=[C]Nc1cccc(-c2ccccc2)c1", "bond_dissociation_enthalpy_kcal_per_mol": 81.7}
{"bond": "C-N", "radicals_formed": "CSC[C]=O + [NH]c1cccc(-c2ccccc2)c1", "bond_dissociation_enthalpy_kcal_per_mol": 86.1}
{"bond": "C-N", "radicals_formed": "CSCC([NH])=O + [c]1cccc(-c2ccccc2)c1", "bond_dissociation_enthalpy_kcal_per_mol": 112.3}
{"bond": "C-C", "radicals_formed": "CSCC(=O)Nc1c[c]ccc1 + phenyl radical, [c]1ccccc1", "bond_dissociation_enthalpy_kcal_per_mol": 118.1}
{"bond": "C-H", "radicals_formed": "[CH2]SCC(=O)Nc1cccc(-c2ccccc2)c1 + hydrogen atom, [H]", "bond_dissociation_enthalpy_kcal_per_mol": 95.1}
{"bond": "C-H", "radicals_formed": "CS[CH]C(=O)Nc1cccc(-c2ccccc2)c1 + hydrogen atom, [H]", "bond_dissociation_enthalpy_kcal_per_mol": 89.0}
{"bond": "N-H", "radicals_formed": "CSCC(=O)[N]c1cccc(-c2ccccc2)c1 + hydrogen atom, [H]", "bond_dissociation_enthalpy_kcal_per_mol": 99.2}
{"bond": "C-H", "radicals_formed": "CSCC(=O)Nc1[c]ccc(-c2ccccc2)c1 + hydrogen atom, [H]", "bond_dissociation_enthalpy_kcal_per_mol": 113.6}
{"bond": "C-H", "radicals_formed": "CSCC(=O)Nc1c[c]cc(-c2ccccc2)c1 + hydrogen atom, [H]", "bond_dissociation_enthalpy_kcal_per_mol": 112.8}
{"bond": "C-H", "radicals_formed": "CSCC(=O)Nc1cc[c]c(-c2ccccc2)c1 + hydrogen atom, [H]", "bond_dissociation_enthalpy_kcal_per_mol": 113.2}
{"bond": "C-H", "radicals_formed": "CSCC(=O)Nc1cccc(-c2[c]cccc2)c1 + hydrogen atom, [H]", "bond_dissociation_enthalpy_kcal_per_mol": 112.3}
{"bond": "C-H", "radicals_formed": "CSCC(=O)Nc1cccc(-c2c[c]ccc2)c1 + hydrogen atom, [H]", "bond_dissociation_enthalpy_kcal_per_mol": 112.6}
{"bond": "C-H", "radicals_formed": "CSCC(=O)Nc1cccc(-c2cc[c]cc2)c1 + hydrogen atom, [H]", "bond_dissociation_enthalpy_kcal_per_mol": 112.9}
{"bond": "C-H", "radicals_formed": "CSCC(=O)Nc1[c]c(-c2ccccc2)ccc1 + hydrogen atom, [H]", "bond_dissociation_enthalpy_kcal_per_mol": 112.8}

**CSCC(=O)Nc1cccc(Br)c1**

{"bond": "C-S", "radicals_formed": "methyl radical, [CH3] + O=C(C[S])Nc1cccc(Br)c1", "bond_dissociation_enthalpy_kcal_per_mol": 74.9}
{"bond": "C-S", "radicals_formed": "C[S] + [CH2]C(=O)Nc1cccc(Br)c1", "bond_dissociation_enthalpy_kcal_per_mol": 71.1}
{"bond": "C-C", "radicals_formed": "[CH2]SC + O=[C]Nc1cccc(Br)c1", "bond_dissociation_enthalpy_kcal_per_mol": 82.0}
{"bond": "C-N", "radicals_formed": "CSC[C]=O + [NH]c1cccc(Br)c1", "bond_dissociation_enthalpy_kcal_per_mol": 86.2}
{"bond": "C-N", "radicals_formed": "CSCC([NH])=O + Brc1c[c]ccc1", "bond_dissociation_enthalpy_kcal_per_mol": 112.0}
{"bond": "C-Br", "radicals_formed": "CSCC(=O)Nc1c[c]ccc1 + bromine atom, [Br]", "bond_dissociation_enthalpy_kcal_per_mol": 81.9}
{"bond": "C-H", "radicals_formed": "[CH2]SCC(=O)Nc1cccc(Br)c1 + hydrogen atom, [H]", "bond_dissociation_enthalpy_kcal_per_mol": 95.2}
{"bond": "C-H", "radicals_formed": "CS[CH]C(=O)Nc1cccc(Br)c1 + hydrogen atom, [H]", "bond_dissociation_enthalpy_kcal_per_mol": 89.4}
{"bond": "N-H", "radicals_formed": "CSCC(=O)[N]c1cccc(Br)c1 + hydrogen atom, [H]", "bond_dissociation_enthalpy_kcal_per_mol": 100.2}
{"bond": "C-H", "radicals_formed": "CSCC(=O)Nc1[c]ccc(Br)c1 + hydrogen atom, [H]", "bond_dissociation_enthalpy_kcal_per_mol": 114.0}
{"bond": "C-H", "radicals_formed": "CSCC(=O)Nc1c[c]cc(Br)c1 + hydrogen atom, [H]", "bond_dissociation_enthalpy_kcal_per_mol": 112.7}
{"bond": "C-H", "radicals_formed": "CSCC(=O)Nc1cc[c]c(Br)c1 + hydrogen atom, [H]", "bond_dissociation_enthalpy_kcal_per_mol": 114.8}
{"bond": "C-H", "radicals_formed": "CSCC(=O)Nc1[c]c(Br)ccc1 + hydrogen atom, [H]", "bond_dissociation_enthalpy_kcal_per_mol": 114.6}

**CSCC(=O)Nc1cccc(C#N)c1**

{"bond": "C-S", "radicals_formed": "methyl radical, [CH3] + N#Cc1cccc(NC(=O)C[S])c1", "bond_dissociation_enthalpy_kcal_per_mol": 75.0}
{"bond": "C-S", "radicals_formed": "C[S] + [CH2]C(=O)Nc1cccc(C#N)c1", "bond_dissociation_enthalpy_kcal_per_mol": 71.0}
{"bond": "C-C", "radicals_formed": "[CH2]SC + N#Cc1cccc(N[C]=O)c1", "bond_dissociation_enthalpy_kcal_per_mol": 82.4}
{"bond": "C-N", "radicals_formed": "CSC[C]=O + N#Cc1cccc([NH])c1", "bond_dissociation_enthalpy_kcal_per_mol": 87.0}
{"bond": "C-N", "radicals_formed": "CSCC([NH])=O + N#Cc1c[c]ccc1", "bond_dissociation_enthalpy_kcal_per_mol": 112.6}
{"bond": "C-C", "radicals_formed": "CSCC(=O)Nc1c[c]ccc1 + [C]#N", "bond_dissociation_enthalpy_kcal_per_mol": 133.5}
{"bond": "C-H", "radicals_formed": "[CH2]SCC(=O)Nc1cccc(C#N)c1 + hydrogen atom, [H]", "bond_dissociation_enthalpy_kcal_per_mol": 95.4}
{"bond": "C-H", "radicals_formed": "CS[CH]C(=O)Nc1cccc(C#N)c1 + hydrogen atom, [H]", "bond_dissociation_enthalpy_kcal_per_mol": 88.8}
{"bond": "N-H", "radicals_formed": "CSCC(=O)[N]c1cccc(C#N)c1 + hydrogen atom, [H]", "bond_dissociation_enthalpy_kcal_per_mol": 101.3}
{"bond": "C-H", "radicals_formed": "CSCC(=O)Nc1[c]ccc(C#N)c1 + hydrogen atom, [H]", "bond_dissociation_enthalpy_kcal_per_mol": 113.7}
{"bond": "C-H", "radicals_formed": "CSCC(=O)Nc1c[c]cc(C#N)c1 + hydrogen atom, [H]", "bond_dissociation_enthalpy_kcal_per_mol": 113.3}
{"bond": "C-H", "radicals_formed": "CSCC(=O)Nc1cc[c]c(C#N)c1 + hydrogen atom, [H]", "bond_dissociation_enthalpy_kcal_per_mol": 115.3}
{"bond": "C-H", "radicals_formed": "CSCC(=O)Nc1[c]c(C#N)ccc1 + hydrogen atom, [H]", "bond_dissociation_enthalpy_kcal_per_mol": 115.1}

**CSCC(=O)Nc1cccc(C(=O)O)c1**

{"bond": "C-S", "radicals_formed": "methyl radical, [CH3] + O=C(C[S])Nc1cccc(C(=O)O)c1", "bond_dissociation_enthalpy_kcal_per_mol": 74.9}
{"bond": "C-S", "radicals_formed": "C[S] + [CH2]C(=O)Nc1cccc(C(=O)O)c1", "bond_dissociation_enthalpy_kcal_per_mol": 70.9}
{"bond": "C-C", "radicals_formed": "[CH2]SC + O=[C]Nc1cccc(C(=O)O)c1", "bond_dissociation_enthalpy_kcal_per_mol": 82.0}
{"bond": "C-N", "radicals_formed": "CSC[C]=O + [NH]c1cccc(C(=O)O)c1", "bond_dissociation_enthalpy_kcal_per_mol": 86.7}
{"bond": "C-N", "radicals_formed": "CSCC([NH])=O + O=C(O)c1c[c]ccc1", "bond_dissociation_enthalpy_kcal_per_mol": 112.6}
{"bond": "C-C", "radicals_formed": "CSCC(=O)Nc1c[c]ccc1 + O=[C]O", "bond_dissociation_enthalpy_kcal_per_mol": 107.0}
{"bond": "C-O", "radicals_formed": "CSCC(=O)Nc1cccc([C]=O)c1 + hydroxyl radical, [OH]", "bond_dissociation_enthalpy_kcal_per_mol": 109.8}
{"bond": "C-H", "radicals_formed": "[CH2]SCC(=O)Nc1cccc(C(=O)O)c1 + hydrogen atom, [H]", "bond_dissociation_enthalpy_kcal_per_mol": 95.1}
{"bond": "C-H", "radicals_formed": "CS[CH]C(=O)Nc1cccc(C(=O)O)c1 + hydrogen atom, [H]", "bond_dissociation_enthalpy_kcal_per_mol": 89.3}
{"bond": "N-H", "radicals_formed": "CSCC(=O)[N]c1cccc(C(=O)O)c1 + hydrogen atom, [H]", "bond_dissociation_enthalpy_kcal_per_mol": 99.1}
{"bond": "C-H", "radicals_formed": "CSCC(=O)Nc1[c]ccc(C(=O)O)c1 + hydrogen atom, [H]", "bond_dissociation_enthalpy_kcal_per_mol": 113.6}
{"bond": "C-H", "radicals_formed": "CSCC(=O)Nc1c[c]cc(C(=O)O)c1 + hydrogen atom, [H]", "bond_dissociation_enthalpy_kcal_per_mol": 113.0}
{"bond": "C-H", "radicals_formed": "CSCC(=O)Nc1cc[c]c(C(=O)O)c1 + hydrogen atom, [H]", "bond_dissociation_enthalpy_kcal_per_mol": 114.6}
{"bond": "O-H", "radicals_formed": "CSCC(=O)Nc1cccc(C([O])=O)c1 + hydrogen atom, [H]", "bond_dissociation_enthalpy_kcal_per_mol": 109.7}
{"bond": "C-H", "radicals_formed": "CSCC(=O)Nc1[c]c(C(=O)O)ccc1 + hydrogen atom, [H]", "bond_dissociation_enthalpy_kcal_per_mol": 115.3}

**CSCC(=O)Nc1cccc(C(C)=O)c1**

{"bond": "C-S", "radicals_formed": "methyl radical, [CH3] + CC(=O)c1cccc(NC(=O)C[S])c1", "bond_dissociation_enthalpy_kcal_per_mol": 74.9}
{"bond": "C-S", "radicals_formed": "C[S] + [CH2]C(=O)Nc1cccc(C(C)=O)c1", "bond_dissociation_enthalpy_kcal_per_mol": 70.9}
{"bond": "C-C", "radicals_formed": "[CH2]SC + CC(=O)c1cccc(N[C]=O)c1", "bond_dissociation_enthalpy_kcal_per_mol": 81.9}
{"bond": "C-N", "radicals_formed": "CSC[C]=O + CC(=O)c1cccc([NH])c1", "bond_dissociation_enthalpy_kcal_per_mol": 86.4}
{"bond": "C-N", "radicals_formed": "CSCC([NH])=O + CC(=O)c1c[c]ccc1", "bond_dissociation_enthalpy_kcal_per_mol": 112.6}
{"bond": "C-C", "radicals_formed": "CSCC(=O)Nc1c[c]ccc1 + acetyl radical, C[C]=O", "bond_dissociation_enthalpy_kcal_per_mol": 98.2}
{"bond": "C-C", "radicals_formed": "CSCC(=O)Nc1cccc([C]=O)c1 + methyl radical, [CH3]", "bond_dissociation_enthalpy_kcal_per_mol": 85.4}
{"bond": "C-H", "radicals_formed": "[CH2]SCC(=O)Nc1cccc(C(C)=O)c1 + hydrogen atom, [H]", "bond_dissociation_enthalpy_kcal_per_mol": 95.1}
{"bond": "C-H", "radicals_formed": "CS[CH]C(=O)Nc1cccc(C(C)=O)c1 + hydrogen atom, [H]", "bond_dissociation_enthalpy_kcal_per_mol": 89.2}
{"bond": "N-H", "radicals_formed": "CSCC(=O)[N]c1cccc(C(C)=O)c1 + hydrogen atom, [H]", "bond_dissociation_enthalpy_kcal_per_mol": 99.7}
{"bond": "C-H", "radicals_formed": "CSCC(=O)Nc1[c]ccc(C(C)=O)c1 + hydrogen atom, [H]", "bond_dissociation_enthalpy_kcal_per_mol": 113.5}
{"bond": "C-H", "radicals_formed": "CSCC(=O)Nc1c[c]cc(C(C)=O)c1 + hydrogen atom, [H]", "bond_dissociation_enthalpy_kcal_per_mol": 112.8}
{"bond": "C-H", "radicals_formed": "CSCC(=O)Nc1cc[c]c(C(C)=O)c1 + hydrogen atom, [H]", "bond_dissociation_enthalpy_kcal_per_mol": 112.7}
{"bond": "C-H", "radicals_formed": "[CH2]C(=O)c1cccc(NC(=O)CSC)c1 + hydrogen atom, [H]", "bond_dissociation_enthalpy_kcal_per_mol": 96.6}
{"bond": "C-H", "radicals_formed": "CSCC(=O)Nc1[c]c(C(C)=O)ccc1 + hydrogen atom, [H]", "bond_dissociation_enthalpy_kcal_per_mol": 112.3}